Conformers, calculated (isolated molecules, atoms numbered as in the SMILES, hydrogens last, ±0.1 kcal/mol)

O=C(O)[C@@H]1C[C@H]1/C=C\[SiH3]

conformer: shape | relative energy (kcal/mol)
1: O1-C2-O3-H10 0°; O1-C2-C4-C5 30°; C5-C6-C7-C8 -149° | 0.00
2: O1-C2-O3-H10 0°; O1-C2-C4-C5 31°; C5-C6-C7-C8 -43° | 1.52
3: O1-C2-O3-H10 0°; O1-C2-C4-C5 -148°; C5-C6-C7-C8 -43° | 2.54
4: O1-C2-O3-H10 0°; O1-C2-C4-C5 30°; C5-C6-C7-C8 14° | 3.05

19
O=C(O)[C@@H]1C[C@H]1/C=C\[SiH3] conformer 1, 0.00 kcal/mol
O 2.2782 -1.0477 1.4907
C 1.1734 -1.5212 1.5793
O 0.7154 -2.0991 2.7073
C 0.1678 -1.5420 0.5001
C 0.6844 -1.5873 -0.9110
C 0.1236 -0.3041 -0.3890
C -1.1943 0.1534 -0.8558
C -1.5702 1.4345 -0.9837
Si -0.5286 2.9213 -0.5765
H 1.4332 -2.0369 3.3503
H -0.7693 -2.0238 0.7284
H 1.7559 -1.6450 -1.0216
H 0.0935 -2.1387 -1.6263
H 0.8529 0.4500 -0.1266
H -1.8908 -0.6400 -1.1169
H -2.5744 1.6112 -1.3548
H -1.4128 4.0947 -0.4471
H 0.2012 2.7269 0.6921
H 0.4610 3.1937 -1.6389

19
O=C(O)[C@@H]1C[C@H]1/C=C\[SiH3] conformer 2, 1.52 kcal/mol
O -2.2088 -2.4075 -0.0476
C -1.2832 -2.2878 -0.8110
O -1.1180 -3.0862 -1.8852
C -0.2176 -1.2741 -0.7044
C 0.1561 -0.8154 0.6869
C -0.6334 0.0922 -0.1876
C -0.0315 1.2891 -0.8264
C 0.8040 2.1538 -0.2338
Si 1.3421 2.1513 1.5493
H -1.8574 -3.7068 -1.8724
H 0.5580 -1.3116 -1.4529
H 1.2030 -0.6009 0.8414
H -0.3604 -1.2972 1.5027
H -1.6912 0.1520 0.0387
H -0.3215 1.4555 -1.8599
H 1.1598 2.9744 -0.8496
H 2.5684 1.3491 1.7446
H 0.2893 1.6250 2.4364
H 1.6423 3.5451 1.9306

19
O=C(O)[C@@H]1C[C@H]1/C=C\[SiH3] conformer 3, 2.54 kcal/mol
O -0.5754 3.8086 -0.3777
C -0.3789 2.6872 -0.7702
O -0.4630 2.3556 -2.0800
C -0.0321 1.5412 0.0892
C 0.8615 0.4378 -0.4331
C -0.5879 0.1640 -0.2297
C -1.0802 -0.6608 0.9023
C -0.5317 -1.8064 1.3300
Si 0.9088 -2.7110 0.5709
H -0.6979 3.1692 -2.5424
H 0.0592 1.8041 1.1312
H 1.2192 0.5308 -1.4459
H 1.5656 0.0378 0.2813
H -1.1902 0.1351 -1.1288
H -1.9676 -0.2786 1.3986
H -1.0137 -2.2808 2.1798
H 0.9542 -2.5306 -0.8915
H 0.7555 -4.1467 0.8748
H 2.1946 -2.2564 1.1411

19
O=C(O)[C@@H]1C[C@H]1/C=C\[SiH3] conformer 4, 3.05 kcal/mol
O -0.4048 2.4193 -2.2773
C -0.8935 2.0954 -1.2237
O -1.9725 2.7107 -0.7006
C -0.4095 0.9996 -0.3629
C 1.0631 0.6991 -0.3980
C 0.1259 -0.2392 -1.0790
C -0.2366 -1.5837 -0.5783
C -0.0365 -2.1328 0.6313
Si 0.7877 -1.4895 2.1711
H -2.2166 3.4026 -1.3283
H -0.9440 0.8337 0.5591
H 1.5270 0.4070 0.5302
H 1.6574 1.3300 -1.0410
H 0.1030 -0.1384 -2.1547
H -0.7558 -2.1851 -1.3179
H -0.4293 -3.1404 0.7357
H 0.3206 -0.1360 2.5352
H 2.2573 -1.4375 2.0285
H 0.4571 -2.4147 3.2707

C#CCc1cccc(/C=C/CN)c1

1: C2-C3-C4-C5 -89°; C7-C8-C9-C10 6°; C9-C10-C11-N12 -124°; C10-C11-N12-H24 -176° | 0.00
2: C2-C3-C4-C5 94°; C7-C8-C9-C10 -173°; C9-C10-C11-N12 123°; C10-C11-N12-H24 -67° | 0.00
3: C2-C3-C4-C5 67°; C7-C8-C9-C10 -167°; C9-C10-C11-N12 118°; C10-C11-N12-H24 -53° | 0.01
4: C2-C3-C4-C5 107°; C7-C8-C9-C10 170°; C9-C10-C11-N12 1°; C10-C11-N12-H24 -59° | 0.13

C#CCc1cccc(/C=C\CN)c1

1: C2-C3-C4-C5 161°; C7-C8-C9-C10 -144°; C9-C10-C11-N12 144°; C10-C11-N12-H24 -66° | 0.00
2: C2-C3-C4-C5 -177°; C7-C8-C9-C10 -40°; C9-C10-C11-N12 107°; C10-C11-N12-H24 65° | 0.85
3: C2-C3-C4-C5 82°; C7-C8-C9-C10 38°; C9-C10-C11-N12 142°; C10-C11-N12-H24 -66° | 0.87
4: C2-C3-C4-C5 84°; C7-C8-C9-C10 142°; C9-C10-C11-N12 106°; C10-C11-N12-H24 67° | 1.26

CCC(F)(F)c1cc(N/C=N/O)cnc1NC

1: C1-C2-C3-F4 176°; C2-C3-C6-C7 106°; C7-C8-N9-C10 179°; C8-N9-C10-N11 1°; C10-N11-O12-H26 180° | 0.00
2: C1-C2-C3-F4 55°; C2-C3-C6-C7 104°; C7-C8-N9-C10 -3°; C8-N9-C10-N11 1°; C10-N11-O12-H26 -178° | 0.05
3: C1-C2-C3-F4 -62°; C2-C3-C6-C7 -105°; C7-C8-N9-C10 161°; C8-N9-C10-N11 149°; C10-N11-O12-H26 177° | 0.20
4: C1-C2-C3-F4 -62°; C2-C3-C6-C7 -105°; C7-C8-N9-C10 -18°; C8-N9-C10-N11 158°; C10-N11-O12-H26 178° | 0.35

CCC(F)(F)c1cc(N/C=N\O)cnc1NC

1: C1-C2-C3-F4 -175°; C2-C3-C6-C7 -105°; C7-C8-N9-C10 152°; C8-N9-C10-N11 175°; C10-N11-O12-H26 180° | 0.00
2: C1-C2-C3-F4 -60°; C2-C3-C6-C7 105°; C7-C8-N9-C10 -25°; C8-N9-C10-N11 -177°; C10-N11-O12-H26 180° | 0.33
3: C1-C2-C3-F4 -54°; C2-C3-C6-C7 -103°; C7-C8-N9-C10 153°; C8-N9-C10-N11 179°; C10-N11-O12-H26 179° | 0.40
4: C1-C2-C3-F4 -60°; C2-C3-C6-C7 104°; C7-C8-N9-C10 -176°; C8-N9-C10-N11 179°; C10-N11-O12-H26 -180° | 0.64
5: C1-C2-C3-F4 -178°; C2-C3-C6-C7 87°; C7-C8-N9-C10 0°; C8-N9-C10-N11 -180°; C10-N11-O12-H26 -180° | 1.66

C=C[C@@H](NC(C)=O)OC/C=C\c1ccncc1

1: C1-C2-C3-N4 -123°; C2-C3-N4-C5 -101°; C3-N4-C5-C6 -179°; C2-C3-O8-C9 164°; C3-O8-C9-C10 -78° | 0.00
2: C1-C2-C3-N4 18°; C2-C3-N4-C5 -134°; C3-N4-C5-C6 179°; C2-C3-O8-C9 168°; C3-O8-C9-C10 165° | 0.15
3: C1-C2-C3-N4 113°; C2-C3-N4-C5 -137°; C3-N4-C5-C6 -179°; C2-C3-O8-C9 166°; C3-O8-C9-C10 176° | 0.56
4: C1-C2-C3-N4 111°; C2-C3-N4-C5 -113°; C3-N4-C5-C6 179°; C2-C3-O8-C9 143°; C3-O8-C9-C10 64° | 1.23
5: C1-C2-C3-N4 118°; C2-C3-N4-C5 -95°; C3-N4-C5-C6 -176°; C2-C3-O8-C9 76°; C3-O8-C9-C10 70° | 1.47